**Vibrations (calculated, gas phase, harmonic)**

FC(F)(F)O[C@H]1CCS[C@@H]2CNC[C@@H]21, C8H12F3NOS:

Harmonic vibrations (cm^-1): 17, 54, 66, 85, 165, 178, 188, 234, 292, 314, 338, 397, 424, 480, 494, 601, 614, 635, 651, 683, 710, 722, 772, 795, 853, 868, 902, 927, 941, 962, 978, 1016, 1032, 1053, 1060, 1099, 1128, 1174, 1179, 1181, 1198, 1217, 1245, 1267, 1276, 1286, 1319, 1321, 1330, 1347, 1358, 1384, 1396, 1410, 1427, 1474, 1479, 1482, 1507, 1521, 3035, 3040, 3047, 3050, 3065, 3078, 3088, 3090, 3100, 3108, 3123, 3553
Zero-point energy: 544 kJ/mol
Entropy at 298.15 K (vibrations below 60 cm^-1 counted as 60): 469.9 J/(mol K)
Rotational constants (GHz): 1.103, 0.396, 0.348

FC(F)(F)O[C@H]1CCSC[C@H]2CCOC[C@H]21, C10H15F3O2S:

Harmonic vibrations (cm^-1): 30, 48, 74, 110, 124, 176, 183, 205, 233, 280, 311, 328, 364, 369, 415, 447, 449, 461, 503, 560, 580, 629, 648, 668, 695, 724, 765, 773, 859, 871, 873, 889, 911, 950, 977, 990, 996, 1028, 1066, 1069, 1096, 1116, 1122, 1156, 1182, 1191, 1216, 1220, 1234, 1242, 1257, 1272, 1288, 1305, 1319, 1323, 1337, 1351, 1363, 1370, 1388, 1394, 1401, 1417, 1432, 1437, 1461, 1472, 1484, 1489, 1501, 1512, 2973, 2976, 3003, 3040, 3041, 3047, 3051, 3058, 3068, 3089, 3091, 3105, 3108, 3112, 3116
Zero-point energy: 663 kJ/mol
Entropy at 298.15 K (vibrations below 60 cm^-1 counted as 60): 496.9 J/(mol K)
Rotational constants (GHz): 0.569, 0.466, 0.324